**Electron affinities of radicals (computed, gas phase, 298.15 K, ±0.02 eV)**

| radical | anion | electron affinity (eV) |
| --- | --- | --- |
| C1CC(C2CC2)C[N]1 | C1CC(C2CC2)C[N-]1 | 0.694 |
| [C]#CN1CCCC1 | [C-]#CN1CCCC1 | 1.859 |